**Bond strengths, computed (isolated molecules, 298.15 K, some bonds left out, from a machine-learned potential, ±0.5 kcal/mol)**

**CC(C)c1ncccc1F**

| bond | radicals formed | bond dissociation enthalpy (kcal/mol) |
| --- | --- | --- |
| C-C | [CH3] + C[CH]c1ncccc1F | 76.6 |
| C-C | C[CH]C + Fc1[c]nccc1 | 98.7 |
| C-H | [CH2]C(C)c1ncccc1F + [H] | 102.4 |
| C-H | CC(C)c1n[c]ccc1F + [H] | 107.9 |
| C-H | CC(C)c1nc[c]cc1F + [H] | 113.4 |
| C-H | CC(C)c1ncc[c]c1F + [H] | 114.4 |
| C-F | CC(C)c1[c]cccn1 + [F] | 125.1 |

**CC(C)c1ncccc1N**

| bond | radicals formed | bond dissociation enthalpy (kcal/mol) |
| --- | --- | --- |
| C-C | [CH3] + C[CH]c1ncccc1N | 76.0 |
| C-H | C[C](C)c1ncccc1N + [H] | 89.0 |
| N-H | CC(C)c1ncccc1[NH] + [H] | 90.2 |
| C-C | C[CH]C + Nc1[c]nccc1 | 96.0 |
| C-H | [CH2]C(C)c1ncccc1N + [H] | 101.1 |
| C-N | CC(C)c1[c]cccn1 + [NH2] | 102.9 |
| C-H | CC(C)c1n[c]ccc1N + [H] | 107.9 |
| C-H | CC(C)c1ncc[c]c1N + [H] | 112.2 |
| C-H | CC(C)c1nc[c]cc1N + [H] | 113.0 |

**CC(C)c1ncccc1N(C)C**

| bond | radicals formed | bond dissociation enthalpy (kcal/mol) |
| --- | --- | --- |
| C-N | C[N]c1cccnc1C(C)C + [CH3] | 68.0 |
| C-C | [CH3] + C[CH]c1ncccc1N(C)C | 75.9 |
| C-H | C[C](C)c1ncccc1N(C)C + [H] | 88.4 |
| C-H | [CH2]N(C)c1cccnc1C(C)C + [H] | 91.6 |
| C-N | CC(C)c1[c]cccn1 + C[N]C | 92.2 |
| C-C | C[CH]C + CN(C)c1[c]nccc1 | 92.8 |
| C-H | [CH2]C(C)c1ncccc1N(C)C + [H] | 102.4 |
| C-H | CC(C)c1n[c]ccc1N(C)C + [H] | 107.3 |
| C-H | CC(C)c1ncc[c]c1N(C)C + [H] | 111.1 |
| C-H | CC(C)c1nc[c]cc1N(C)C + [H] | 112.5 |

**CCc1cccnc1-c1ccccc1**

| bond | radicals formed | bond dissociation enthalpy (kcal/mol) |
| --- | --- | --- |
| C-C | [CH3] + [CH2]c1cccnc1-c1ccccc1 | 77.0 |
| C-H | C[CH]c1cccnc1-c1ccccc1 + [H] | 86.9 |
| C-C | [CH2]C + [c]1cccnc1-c1ccccc1 | 98.6 |
| C-H | [CH2]Cc1cccnc1-c1ccccc1 + [H] | 101.5 |
| C-H | CCc1cc[c]nc1-c1ccccc1 + [H] | 107.2 |
| C-H | CCc1cccnc1-c1[c]cccc1 + [H] | 110.7 |
| C-C | CCc1[c]nccc1 + [c]1ccccc1 | 110.9 |
| C-H | CCc1[c]ccnc1-c1ccccc1 + [H] | 111.4 |
| C-H | CCc1cccnc1-c1c[c]ccc1 + [H] | 112.6 |
| C-H | CCc1cccnc1-c1cc[c]cc1 + [H] | 112.8 |
| C-H | CCc1c[c]cnc1-c1ccccc1 + [H] | 113.1 |

**CCc1cccnc1C**

| bond | radicals formed | bond dissociation enthalpy (kcal/mol) |
| --- | --- | --- |
| C-C | [CH3] + [CH2]c1cccnc1C | 77.2 |
| C-H | C[CH]c1cccnc1C + [H] | 87.1 |
| C-H | [CH2]c1ncccc1CC + [H] | 90.7 |
| C-C | CCc1[c]nccc1 + [CH3] | 98.8 |
| C-H | [CH2]Cc1cccnc1C + [H] | 101.4 |
| C-C | [CH2]C + Cc1[c]cccn1 | 101.8 |
| C-H | CCc1cc[c]nc1C + [H] | 107.2 |
| C-H | CCc1[c]ccnc1C + [H] | 111.4 |
| C-H | CCc1c[c]cnc1C + [H] | 113.2 |

**CCc1cccnc1C(C)(C)C**

| bond | radicals formed | bond dissociation enthalpy (kcal/mol) |
| --- | --- | --- |
| C-C | CCc1cccnc1[C](C)C + [CH3] | 76.3 |
| C-C | [CH3] + [CH2]c1cccnc1C(C)(C)C | 77.0 |
| C-H | C[CH]c1cccnc1C(C)(C)C + [H] | 87.5 |
| C-C | CCc1[c]nccc1 + C[C](C)C | 89.5 |
| C-C | [CH2]C + CC(C)(C)c1[c]cccn1 | 95.4 |
| C-H | [CH2]C(C)(C)c1ncccc1CC + [H] | 99.9 |
| C-H | [CH2]Cc1cccnc1C(C)(C)C + [H] | 101.5 |
| C-H | CCc1cc[c]nc1C(C)(C)C + [H] | 106.3 |
| C-H | CCc1[c]ccnc1C(C)(C)C + [H] | 111.3 |
| C-H | CCc1c[c]cnc1C(C)(C)C + [H] | 113.1 |

**CCc1cccnc1C=O**

| bond | radicals formed | bond dissociation enthalpy (kcal/mol) |
| --- | --- | --- |
| C-C | [CH3] + [CH2]c1cccnc1C=O | 77.7 |
| C-H | C[CH]c1cccnc1C=O + [H] | 87.4 |
| C-C | CCc1[c]nccc1 + [CH]=O | 92.7 |
| C-H | CCc1cccnc1[C]=O + [H] | 92.8 |
| C-H | [CH2]Cc1cccnc1C=O + [H] | 102.0 |
| C-C | [CH2]C + O=Cc1[c]cccn1 | 104.0 |
| C-H | CCc1cc[c]nc1C=O + [H] | 107.9 |
| C-H | CCc1[c]ccnc1C=O + [H] | 112.3 |
| C-H | CCc1c[c]cnc1C=O + [H] | 113.2 |

**CCc1cccnc1CN**

| bond | radicals formed | bond dissociation enthalpy (kcal/mol) |
| --- | --- | --- |
| C-N | [CH2]c1ncccc1CC + [NH2] | 74.3 |
| C-H | CCc1cccnc1[CH]N + [H] | 76.1 |
| C-C | [CH3] + [CH2]c1cccnc1CN | 77.3 |
| C-H | C[CH]c1cccnc1CN + [H] | 87.2 |
| C-C | CCc1[c]nccc1 + [CH2]N | 90.8 |
| N-H | CCc1cccnc1C[NH] + [H] | 99.6 |
| C-H | [CH2]Cc1cccnc1CN + [H] | 101.3 |
| C-C | [CH2]C + NCc1[c]cccn1 | 101.8 |
| C-H | CCc1cc[c]nc1CN + [H] | 107.3 |
| C-H | CCc1[c]ccnc1CN + [H] | 111.3 |
| C-H | CCc1c[c]cnc1CN + [H] | 113.2 |